**Conformers, computed (isolated molecules, atoms numbered as in the SMILES, hydrogens last, ±0.4 kJ/mol)**

O=Cc1cscc1C[C@@]1(NC(=O)c2ccccn2)CCCCCN1

conformer: shape | relative energy (kJ/mol)
1: O1-C2-C3-C4 12°; C6-C7-C8-C9 -91°; C7-C8-C9-N10 -58°; C8-C9-N10-C11 -74°; C9-N10-C11-O12 4°; hydrogen bond N24-H···O12 2.14 Å | 0.0
2: O1-C2-C3-C4 180°; C6-C7-C8-C9 84°; C7-C8-C9-N10 59°; C8-C9-N10-C11 -90°; C9-N10-C11-O12 -8°; hydrogen bond N10-H···N18 2.12 Å; hydrogen bond N24-H···O12 2.00 Å | 1.6
3: O1-C2-C3-C4 175°; C6-C7-C8-C9 3°; C7-C8-C9-N10 59°; C8-C9-N10-C11 56°; C9-N10-C11-O12 6° | 6.6
4: O1-C2-C3-C4 -168°; C6-C7-C8-C9 -89°; C7-C8-C9-N10 -62°; C8-C9-N10-C11 -77°; C9-N10-C11-O12 -8°; hydrogen bond N10-H···N18 2.15 Å; hydrogen bond N24-H···O12 2.07 Å | 7.3
5: O1-C2-C3-C4 1°; C6-C7-C8-C9 -80°; C7-C8-C9-N10 -167°; C8-C9-N10-C11 63°; C9-N10-C11-O12 -4° | 9.2

CCc1cccnc1C1CC1

1: C1-C2-C3-C4 100°; N7-C8-C9-C10 32° | 0.0
2: C1-C2-C3-C4 0°; N7-C8-C9-C10 33° | 3.0

CC(=O)N[C@@]1([N+](=O)[O-])COC[C@H]1NCc1nccnn1

1: C1-C2-N4-C5 169°; C2-N4-C5-N6 -63°; N4-C5-N6-O7 161°; C11-C12-N13-C14 -139°; C12-N13-C14-C15 68°; hydrogen bond N4-H···N13 2.14 Å | 0.0
2: C1-C2-N4-C5 169°; C2-N4-C5-N6 -60°; N4-C5-N6-O7 169°; C11-C12-N13-C14 -134°; C12-N13-C14-C15 -72°; hydrogen bond N4-H···N13 2.13 Å | 3.6
3: C1-C2-N4-C5 171°; C2-N4-C5-N6 -64°; N4-C5-N6-O7 -20°; C11-C12-N13-C14 -153°; C12-N13-C14-C15 165°; hydrogen bond N4-H···N13 2.13 Å | 3.7
4: C1-C2-N4-C5 170°; C2-N4-C5-N6 -62°; N4-C5-N6-O7 -26°; C11-C12-N13-C14 -53°; C12-N13-C14-C15 -58°; hydrogen bond N4-H···N13 2.15 Å | 6.1
5: C1-C2-N4-C5 171°; C2-N4-C5-N6 -65°; N4-C5-N6-O7 171°; C11-C12-N13-C14 -79°; C12-N13-C14-C15 174° | 9.1

C#Cc1c[nH]c(NC(=O)[C@@H]2CCNC[C@H]3CCS[C@@H]3C2)c1

1: N5-C6-N7-C8 -5°; C6-N7-C8-O9 3°; N7-C8-C10-C11 76°; hydrogen bond N5-H···O9 2.01 Å; hydrogen bond N7-H···N13 2.14 Å | 0.0
2: N5-C6-N7-C8 -2°; C6-N7-C8-O9 0°; N7-C8-C10-C11 116°; hydrogen bond N5-H···O9 1.99 Å | 8.7
3: N5-C6-N7-C8 -2°; C6-N7-C8-O9 2°; N7-C8-C10-C11 66°; hydrogen bond N5-H···O9 2.01 Å | 9.6
4: N5-C6-N7-C8 -2°; C6-N7-C8-O9 3°; N7-C8-C10-C11 -137°; hydrogen bond N5-H···O9 2.01 Å | 15.0
5: N5-C6-N7-C8 0°; C6-N7-C8-O9 1°; N7-C8-C10-C11 95°; hydrogen bond N5-H···O9 2.00 Å | 15.5

c1ccc(CNc2ccncc2)cc1

1: C3-C4-C5-N6 153°; C4-C5-N6-C7 -78°; C5-N6-C7-C8 16° | 0.0
2: C3-C4-C5-N6 -18°; C4-C5-N6-C7 -66°; C5-N6-C7-C8 173° | 0.8
3: C3-C4-C5-N6 73°; C4-C5-N6-C7 174°; C5-N6-C7-C8 17° | 0.8
4: C3-C4-C5-N6 101°; C4-C5-N6-C7 80°; C5-N6-C7-C8 -152° | 5.7

CO[C@@H]1[C@@]2(N[C@@H](O)c3cccnn3)N[C@H]2S[C@]1(SC)[N+](=O)[O-]

1: C1-O2-C3-C4 -123°; C3-C4-N5-C6 80°; C4-N5-C6-O7 -53°; N5-C6-O7-H29 133°; N5-C6-C8-C9 48°; hydrogen bond O7-H···N13 1.92 Å | 0.0
2: C1-O2-C3-C4 -121°; C3-C4-N5-C6 90°; C4-N5-C6-O7 85°; N5-C6-O7-H29 -46°; N5-C6-C8-C9 -128°; hydrogen bond O7-H···N14 2.11 Å | 6.4
3: C1-O2-C3-C4 -123°; C3-C4-N5-C6 96°; C4-N5-C6-O7 -171°; N5-C6-O7-H29 89°; N5-C6-C8-C9 97°; hydrogen bond O7-H···N13 2.17 Å | 18.9
4: C1-O2-C3-C4 -112°; C3-C4-N5-C6 -86°; C4-N5-C6-O7 145°; N5-C6-O7-H29 76°; N5-C6-C8-C9 110° | 23.4
5: C1-O2-C3-C4 52°; C3-C4-N5-C6 50°; C4-N5-C6-O7 49°; N5-C6-O7-H29 94°; N5-C6-C8-C9 74°; hydrogen bond O7-H···N13 2.07 Å | 24.4